**Conformers of CC(=O)[C@@H](N)[C@@]1(CS[C@]2(C)CCCO2)CCCN1, calculated (isolated molecules, atoms numbered as in the SMILES, hydrogens last, ±0.4 kJ/mol)**

{"conformer": "1", "shape": "C1-C2-C4-N5 147°; C2-C4-N5-H23 37°; C2-C4-C6-C7 -179°; C4-C6-C7-S8 -170°; C6-C7-S8-C9 -157°", "relative_energy_kj_per_mol": 0.00}
{"conformer": "2", "shape": "C1-C2-C4-N5 158°; C2-C4-N5-H23 33°; C2-C4-C6-C7 -50°; C4-C6-C7-S8 -175°; C6-C7-S8-C9 124°; hydrogen bond N5-H···N18 2.23 Å", "relative_energy_kj_per_mol": 3.78}
{"conformer": "3", "shape": "C1-C2-C4-N5 50°; C2-C4-N5-H23 178°; C2-C4-C6-C7 -65°; C4-C6-C7-S8 175°; C6-C7-S8-C9 109°; hydrogen bond N18-H···O14 2.05 Å", "relative_energy_kj_per_mol": 4.40}
{"conformer": "4", "shape": "C1-C2-C4-N5 79°; C2-C4-N5-H23 90°; C2-C4-C6-C7 50°; C4-C6-C7-S8 52°; C6-C7-S8-C9 -154°", "relative_energy_kj_per_mol": 4.76}
{"conformer": "5", "shape": "C1-C2-C4-N5 48°; C2-C4-N5-H23 63°; C2-C4-C6-C7 -65°; C4-C6-C7-S8 177°; C6-C7-S8-C9 104°; hydrogen bond N18-H···O14 1.99 Å", "relative_energy_kj_per_mol": 5.93}